Distorted molecules, calculated positions (Å), relaxed positions (Å), forces (kcal/mol/Å, ±0.2) and work on the way back, half of force times distance (kcal/mol). Atoms in the order of the SMILES, hydrogens last

# CC(=O)N(C)Cc1ccncc1

24
positions, relaxed positions, forces, work
C -2.267 -2.126 1.640 -2.187 -2.030 1.435 144.3 1.8 -109.4 17.1
C -1.668 -0.774 0.543 -1.911 -0.770 0.649 -307.0 -174.5 -11.5 36.3
O -2.660 -0.498 -0.177 -2.624 -0.447 -0.290 41.7 -3.8 -35.6 2.7
N -0.924 0.022 0.995 -0.847 -0.007 1.032 277.9 132.0 172.2 12.0
C 0.222 -0.494 2.137 0.147 -0.396 2.010 33.9 304.0 -122.8 21.4
C -0.549 1.263 0.331 -0.548 1.197 0.276 -110.0 0.4 30.2 -0.9
C 0.378 1.002 -0.613 0.518 0.973 -0.765 225.2 -54.7 -217.1 33.1
C 0.343 0.015 -1.802 0.323 0.055 -1.795 -26.6 111.8 138.5 3.0
C 1.327 0.004 -2.667 1.332 -0.129 -2.729 95.4 -74.8 -114.7 8.8
N 2.626 0.669 -2.672 2.499 0.527 -2.710 -108.2 -91.9 -66.1 14.7
C 2.603 1.492 -1.700 2.674 1.406 -1.724 194.0 -8.5 -136.4 8.9
C 1.806 1.592 -0.793 1.725 1.661 -0.738 -296.7 91.2 312.3 23.8
H -3.082 -2.437 1.086 -3.091 -2.470 1.031 -35.1 -12.8 -18.6 0.9
H -1.319 -2.776 1.399 -1.368 -2.742 1.335 -49.3 5.7 25.4 0.5
H -2.391 -1.923 2.629 -2.327 -1.822 2.495 -4.2 20.8 58.3 -3.0
H -0.042 -1.310 2.326 -0.153 -1.299 2.528 -105.2 -270.2 95.5 14.0
H 1.166 -0.621 1.696 1.110 -0.576 1.529 28.8 6.5 -29.9 1.8
H 0.322 0.356 2.816 0.274 0.398 2.747 -13.6 -17.8 8.5 -0.3
H -0.142 2.033 0.936 -0.223 1.969 0.976 -11.1 14.1 31.0 0.6
H -1.545 1.459 -0.167 -1.472 1.516 -0.201 20.5 17.6 10.2 1.1
H -0.569 -0.414 -1.920 -0.605 -0.496 -1.868 -51.8 -43.2 -18.0 2.2
H 1.113 -0.903 -3.471 1.201 -0.835 -3.539 27.5 63.1 35.3 2.2
H 3.514 1.972 -1.549 3.621 1.932 -1.718 36.0 30.3 -2.3 1.5
H 2.006 2.467 0.002 1.932 2.388 0.037 -6.4 -47.2 -34.9 1.5

Sum of the work: 203.6 kcal/mol. Energy above the relaxed shape: 213.3 kcal/mol

# CC(C)[C@H](N)CCl

19
positions, relaxed positions, forces, work
C -0.741 -0.649 -1.402 -0.798 -0.740 -1.343 -13.7 -102.3 93.2 7.8
C -0.182 0.526 -0.593 -0.353 0.492 -0.562 -361.9 -139.4 40.6 33.9
C 0.671 1.217 -1.163 0.698 1.267 -1.348 302.6 202.9 -303.7 37.2
C 0.139 0.257 0.674 0.169 0.161 0.845 60.3 -89.0 273.9 28.6
N 1.478 -0.789 0.759 1.365 -0.673 0.775 -66.8 111.6 -252.3 8.2
C -0.886 -0.643 1.750 -0.889 -0.572 1.642 3.5 41.2 -150.9 9.6
Cl -0.646 -0.581 3.364 -0.410 -0.730 3.362 34.7 -7.4 74.2 4.6
H -0.981 -0.239 -2.300 -1.085 -0.458 -2.356 -39.0 10.3 -60.6 2.6
H -1.612 -1.564 -0.710 -1.656 -1.230 -0.885 34.7 83.1 -47.9 17.3
H -0.131 -1.530 -1.523 0.015 -1.462 -1.404 31.7 9.4 -9.2 2.1
H -1.352 1.108 -0.542 -1.217 1.148 -0.420 67.5 -16.3 6.4 4.6
H 1.754 0.418 -1.443 1.548 0.630 -1.595 -68.1 57.7 16.0 11.9
H 1.117 2.265 -0.948 1.063 2.129 -0.787 -21.3 -45.8 23.2 5.6
H 0.298 1.571 -2.330 0.282 1.630 -2.287 23.3 -30.8 60.8 0.2
H 0.130 1.227 1.301 0.354 1.117 1.354 28.4 -29.3 -19.5 4.3
H 1.629 -0.907 1.597 1.636 -0.946 1.712 25.1 -45.7 260.4 16.0
H 2.290 -0.191 0.559 2.139 -0.144 0.395 -6.6 -5.5 -15.1 1.6
H -1.741 -0.038 1.610 -1.833 -0.036 1.632 -34.9 2.3 -12.2 1.5
H -0.994 -1.583 1.208 -1.026 -1.584 1.272 0.6 -6.9 22.8 0.7

Sum of the work: 198.3 kcal/mol. Energy above the relaxed shape: 203.6 kcal/mol